# Proton affinities of CN(CBr)C(=O)CCc1ccccc1, calculated (gas phase, 298.15 K, ±0.6 kcal/mol)

ion formed: atom; proton affinity (kcal/mol)
- CN(CBr)C(=[OH+])CCc1ccccc1: O; 216.4